**Heats of reaction (computed, isolated molecules, 298.15 K, ±3 kJ/mol)**

reaction: type; heat of reaction (kJ/mol)
- Cc1cc(CCCl)no1 + hydrogen chloride (Cl) → CCc1cc(C)on1 + chlorine (ClCl): reverse of the chlorination of a saturated carbon; 118.0
- CCc1cc(C2(Cl)CC2)on1 + hydrogen chloride (Cl) → CCc1cc(C2CC2)on1 + chlorine (ClCl): reverse of the chlorination of a saturated carbon; 114.1
- CCc1cc(C(O)OC)on1 → CCc1cc(C=O)on1 + methanol (CO): reverse of the addition of methanol to the carbonyl group; 42.7
- CCc1noc(CN)c1[N+](=O)[O-] + water (O) → CCc1cc(CN)on1 + nitric acid (O[N+](=O)[O-]): reverse of the nitration of the aromatic ring with nitric acid; 114.3
- CCc1cc(C)on1 + toluene (Cc1ccccc1) → CCc1cc(Cc2ccccc2)on1 + methane (C): reverse of the exchange of groups with methane; -9.6
- CCc1noc(OC(C)=O)c1[N+](=O)[O-] + water (O) → CCc1cc(OC(C)=O)on1 + nitric acid (O[N+](=O)[O-]): reverse of the nitration of the aromatic ring with nitric acid; 103.9